**Bonds broken and formed (computed, gas phase, 298.15 K, bond dissociation enthalpies in kcal/mol, from a machine-learned potential, ±0.5 kcal/mol)**

C=C(C)C1=NOCC1 + [H][H] → C + C=CC1=NOCC1: ΔH -9.0 kcal/mol
  broken: C-C in C=C(C)C1=NOCC1 95.3, H-H in [H][H] 104.1
  formed: C-H in C 104.7, C-H in C=CC1=NOCC1 103.7